Proton affinities, calculated (isolated molecules, 298.15 K, machine-learned potential, ±0.5 kcal/mol)

CC1C(=O)NC(=O)C1S:

ion formed              atom  proton affinity (kcal/mol)
CC1C(=O)NC(=[OH+])C1S   O     197.7
CC1C(=[OH+])NC(=O)C1S   O     195.1
CC1C(=O)NC(=O)C1[SH2+]  S     182.9

NCN1C=CNC=C1:

ion formed         atom  proton affinity (kcal/mol)
NC[NH+]1C=CNC=C1   N     230.4
[NH3+]CN1C=CNC=C1  N     225.8
NCN1C=C[NH2+]C=C1  N     222.3

Clc1ccnc(Cc2ccccc2)n1:

ion formed                 atom  proton affinity (kcal/mol)
Clc1cc[nH+]c(Cc2ccccc2)n1  N     221.0
Clc1ccnc(Cc2ccccc2)[nH+]1  N     218.0

CC(C)(C)c1cncc(C#N)c1:

ion formed                 atom  proton affinity (kcal/mol)
CC(C)(C)c1c[nH+]cc(C#N)c1  N     215.8
CC(C)(C)c1cncc(C#[NH+])c1  N     192.7

COC(=O)CC(=O)CC(=O)O:

ion formed                atom  proton affinity (kcal/mol)
COC(=[OH+])CC(=O)CC(=O)O  O     207.6
COC(=O)CC(=O)CC(O)=[OH+]  O     204.3

Brc1cccc(-c2ccccc2)n1:

ion formed                 atom  proton affinity (kcal/mol)
Brc1cccc(-c2ccccc2)[nH+]1  N     222.9

CS(=O)(=O)CNC(=O)OCS(C)(=O)=O:

ion formed                         atom  proton affinity (kcal/mol)
CS(=O)(=O)CNC(=O)OCS(C)(=O)=[OH+]  O     205.3
CS(=O)(=O)COC(=O)NCS(C)(=O)=[OH+]  O     204.6
CS(=O)(=O)CNC(=[OH+])OCS(C)(=O)=O  O     202.4

CC(=O)NN1CCC(c2ccccc2)CC1=O:

ion formed                       atom  proton affinity (kcal/mol)
CC(=O)NN1CCC(c2ccccc2)CC1=[OH+]  O     219.9
CC(=[OH+])NN1CCC(c2ccccc2)CC1=O  O     217.9

C=C(C=COC(F)(F)F)c1ccc(C)cc1:

ion formed                        atom  proton affinity (kcal/mol)
C=C(C=C[OH+]C(F)(F)F)c1ccc(C)cc1  O     179.2

Nc1c[nH]c2cc(O)ccc12:

ion formed                 atom  proton affinity (kcal/mol)
[NH3+]c1c[nH]c2cc(O)ccc12  N     217.0
Nc1c[nH]c2cc([OH2+])ccc12  O     186.3

N#Cc1ncccc1N:

ion formed         atom  proton affinity (kcal/mol)
N#Cc1[nH+]cccc1N   N     215.4
N#Cc1ncccc1[NH3+]  N     195.1
[NH+]#Cc1ncccc1N   N     195.0

CC(C)(C)C1CCN(N)C(=O)C1:

ion formed                    atom  proton affinity (kcal/mol)
CC(C)(C)C1CCN(N)C(=[OH+])C1   O     224.7
CC(C)(C)C1CCN([NH3+])C(=O)C1  N     214.4